Electron affinities of radicals (computed, isolated molecules, 298.15 K, from a machine-learned potential, ±2 kJ/mol):

| radical | anion | electron affinity (kJ/mol) |
| --- | --- | --- |
| CN(C)c1cccc(S(=O)(=O)[N]CF)c1 | CN(C)c1cccc(S(=O)(=O)[N-]CF)c1 | 338 |
| CN(C)C1C[CH]C(=O)N1 | CN(C)C1C[CH-]C(=O)N1 | 142 |
| CN(C)C1CCC(=O)[N]1 | CN(C)C1CCC(=O)[N-]1 | 272 |